Calculated enthalpies of isomers of C16H23FN3O2P (gas phase, 298.15 K, ±1.4 kJ/mol):

| isomer | relative enthalpy (kJ/mol) |
| --- | --- |
| C#C[C@@H]1C[C@@H]2[C@@H]1[C@H](C#C)N([P@](C)[C@H](/C=N\O)[C@H](F)CO)CN2C | 38.7 |
| C#C[C@@H]1C[C@@H]2[C@@H]1[C@@H](C#C)N([P@@](C)[C@H](/C=N/O)[C@@H](F)CO)CN2C | 31.3 |
| C#C[C@@H]1C[C@@H]2[C@@H]1[C@@H](C#C)N([P@@](C)[C@H](/C=N\O)[C@H](F)CO)CN2C | 18.8 |
| C#C[C@@H]1C[C@@H]2[C@H]1[C@@H](C#C)N([P@](C)[C@H](/C=N\O)[C@H](F)CO)CN2C | 0.0 |